**Reaction thermochemistry, calculated (gas phase, 298.15 K, ±0.8 kcal/mol)**

reaction: heat of reaction (kcal/mol), Gibbs energy of reaction (kcal/mol)
- CC(C)(C)C1CCCC(C(=O)O)O1 + ClCl → CC(C)(CCl)C1CCCC(C(=O)O)O1 + Cl: -27.9, -27.2
- CC(C)(C)C1CCCC(C(=O)O)O1 + CO → COC(=O)C1CCCC(C(C)(C)C)O1 + O: -3.2, -1.9